# Bond dissociation enthalpy by substituent, calculated (gas phase, 298.15 K, from a machine-learned potential, ±2 kJ/mol)

substituent	molecule	product	bond dissociation enthalpy (kJ/mol)
carboxy	O=C(CCO)CCC(=O)C(=O)O	[CH2]C(=O)CCO + [CH2]C(=O)C(=O)O	327
methoxycarbonyl	COC(=O)C(=O)CCC(=O)CCO	[CH2]C(=O)C(=O)OC + [CH2]C(=O)CCO	329
H	O=CCCC(=O)CCO	[CH2]C=O + [CH2]C(=O)CCO	329
propargyl	C#CCC(=O)CCC(=O)CCO	C#CCC([CH2])=O + [CH2]C(=O)CCO	336
hydroxy	O=C(O)CCC(=O)CCO	[CH2]C(=O)O + [CH2]C(=O)CCO	339
methyl	CC(=O)CCC(=O)CCO	[CH2]C(C)=O + [CH2]C(=O)CCO	342